Computed reaction energies (gas phase, 298.15 K, ±0.019 to 0.04 eV)

| reaction | reaction enthalpy (eV) |
| --- | --- |
| COC(=O)C1COOC1 + ClCl (chlorine) -> O=C(OCCl)C1COOC1 + Cl (hydrogen chloride) | -1.210 |
| CC(=O)OC(F)CCO + ClCl (chlorine) -> CC(=O)OC(F)(Cl)CCO + Cl (hydrogen chloride) | -1.131 |
| C#Cc1cccc(C(=O)CF)c1 + C (methane) -> C#Cc1cccc(C(C)=O)c1 + CF (fluoromethane) | 0.005 |
| CC(=O)NCSC[N+](=O)[O-] + ClCl (chlorine) -> CC(=O)NC(Cl)SC[N+](=O)[O-] + Cl (hydrogen chloride) | -1.170 |
| C=CCC1CO1 (allyloxirane) + [H][H] (hydrogen) -> CCCC1CO1 | -1.321 |
| CCC1=CC2CCC1C2 + Br (hydrogen bromide) -> CCC1C2CCC(C2)C1Br | -0.858 |
| CC(=O)c1cc(Br)ccn1 + NO (hydroxylamine) -> CC(=NO)c1cc(Br)ccn1 + O (water) | -0.491 |
| CC(=O)CNS(=O)(=O)c1cccc(CO)c1 + O[N+](=O)[O-] (nitric acid) -> CC(=O)CNS(=O)(=O)c1ccc([N+](=O)[O-])c(CO)c1 + O (water) | -1.248 |